## Conformers (computed, gas phase, atoms numbered as in the SMILES, hydrogens last, ±0.4 kJ/mol)

### Nc1nc(S(=O)(=O)CC(=O)N[C@H]2CCC[C@@H]2NO)no1

| conformer | shape | energy above the lowest (kJ/mol) |
| --- | --- | --- |
| 1 | H21-N1-C2-N3 19°; N3-C4-S5-O6 27°; C4-S5-C8-C9 48°; S5-C8-C9-O10 -121°; C8-C9-N11-C12 -172°; hydrogen bond N11-H···O6 2.24 Å; hydrogen bond O18-H···N3 1.89 Å | 0.0 |
| 2 | H21-N1-C2-N3 165°; N3-C4-S5-O6 166°; C4-S5-C8-C9 51°; S5-C8-C9-O10 -127°; C8-C9-N11-C12 -174°; hydrogen bond N11-H···O7 2.18 Å; hydrogen bond N17-H···N3 2.20 Å | 3.6 |
| 3 | H21-N1-C2-N3 -16°; N3-C4-S5-O6 -46°; C4-S5-C8-C9 52°; S5-C8-C9-O10 -127°; C8-C9-N11-C12 -172°; hydrogen bond N11-H···O7 2.10 Å; hydrogen bond N17-H···O10 2.26 Å | 19.5 |
| 4 | H21-N1-C2-N3 15°; N3-C4-S5-O6 -59°; C4-S5-C8-C9 56°; S5-C8-C9-O10 -143°; C8-C9-N11-C12 180°; hydrogen bond N11-H···O7 2.04 Å | 26.0 |
| 5 | H21-N1-C2-N3 -163°; N3-C4-S5-O6 -75°; C4-S5-C8-C9 -61°; S5-C8-C9-O10 149°; C8-C9-N11-C12 180°; hydrogen bond N11-H···O7 2.04 Å | 27.4 |

### Nc1nc(S(=O)(=O)c2ccco2)c[nH]1

| conformer | shape | energy above the lowest (kJ/mol) |
| --- | --- | --- |
| 1 | H15-N1-C2-N3 6°; N3-C4-S5-O6 -45°; C4-S5-C8-C9 -109° | 0.0 |
| 2 | H15-N1-C2-N3 4°; N3-C4-S5-O6 48°; C4-S5-C8-C9 108° | 0.4 |

### Nc1nc(S(N)(=O)=O)nn1CO

| conformer | shape | energy above the lowest (kJ/mol) |
| --- | --- | --- |
| 1 | H13-N1-C2-N3 10°; N3-C4-S5-N6 -38°; C4-S5-N6-H15 -69°; N9-N10-C11-O12 -113°; N10-C11-O12-H19 72° | 0.0 |
| 2 | H13-N1-C2-N3 142°; N3-C4-S5-N6 180°; C4-S5-N6-H15 65°; N9-N10-C11-O12 -115°; N10-C11-O12-H19 70° | 0.7 |
| 3 | H13-N1-C2-N3 -11°; N3-C4-S5-N6 179°; C4-S5-N6-H15 111°; N9-N10-C11-O12 113°; N10-C11-O12-H19 -69° | 7.0 |
| 4 | H13-N1-C2-N3 -11°; N3-C4-S5-N6 43°; C4-S5-N6-H15 69°; N9-N10-C11-O12 120°; N10-C11-O12-H19 178° | 10.5 |

### Nc1nc(SCCCc2ccccn2)cs1

| conformer | shape | energy above the lowest (kJ/mol) |
| --- | --- | --- |
| 1 | H17-N1-C2-N3 -16°; N3-C4-S5-C6 47°; C4-S5-C6-C7 61°; S5-C6-C7-C8 58°; C6-C7-C8-C9 58° | 0.0 |
| 2 | H17-N1-C2-N3 -147°; N3-C4-S5-C6 -36°; C4-S5-C6-C7 -67°; S5-C6-C7-C8 167°; C6-C7-C8-C9 -67° | 0.3 |
| 3 | H17-N1-C2-N3 20°; N3-C4-S5-C6 115°; C4-S5-C6-C7 -90°; S5-C6-C7-C8 61°; C6-C7-C8-C9 61° | 2.8 |
| 4 | H17-N1-C2-N3 19°; N3-C4-S5-C6 46°; C4-S5-C6-C7 63°; S5-C6-C7-C8 64°; C6-C7-C8-C9 180° | 3.0 |

### Nc1nc(SCOC(F)(F)F)cc(S(=O)(=O)Nc2cnoc2)n1

| conformer | shape | energy above the lowest (kJ/mol) |
| --- | --- | --- |
| 1 | H24-N1-C2-N3 164°; N3-C4-S5-C6 -2°; C4-S5-C6-O7 -79°; S5-C6-O7-C8 164°; C6-O7-C8-F9 176° | 0.0 |
| 2 | H24-N1-C2-N3 17°; N3-C4-S5-C6 -5°; C4-S5-C6-O7 -101°; S5-C6-O7-C8 87°; C6-O7-C8-F9 174° | 0.7 |
| 3 | H24-N1-C2-N3 163°; N3-C4-S5-C6 -4°; C4-S5-C6-O7 -100°; S5-C6-O7-C8 88°; C6-O7-C8-F9 -67° | 1.0 |
| 4 | H24-N1-C2-N3 -173°; N3-C4-S5-C6 5°; C4-S5-C6-O7 100°; S5-C6-O7-C8 -87°; C6-O7-C8-F9 -54° | 2.2 |
| 5 | H24-N1-C2-N3 169°; N3-C4-S5-C6 -3°; C4-S5-C6-O7 -79°; S5-C6-O7-C8 166°; C6-O7-C8-F9 56° | 7.7 |

### Nc1nc2[nH]nnc2cc1NC(=O)Nc1ccncc1

| conformer | shape | energy above the lowest (kJ/mol) |
| --- | --- | --- |
| 1 | H21-N1-C2-N3 14°; C9-C10-N11-C12 -82°; C10-N11-C12-O13 -178°; N11-C12-N14-C15 -179°; C12-N14-C15-C16 1° | 0.0 |
| 2 | H21-N1-C2-N3 14°; C9-C10-N11-C12 -73°; C10-N11-C12-O13 172°; N11-C12-N14-C15 -177°; C12-N14-C15-C16 1° | 0.0 |
| 3 | H21-N1-C2-N3 -140°; C9-C10-N11-C12 124°; C10-N11-C12-O13 11°; N11-C12-N14-C15 -179°; C12-N14-C15-C16 -6°; hydrogen bond N1-H···O13 1.99 Å | 2.5 |
| 4 | H21-N1-C2-N3 139°; C9-C10-N11-C12 -126°; C10-N11-C12-O13 -6°; N11-C12-N14-C15 8°; C12-N14-C15-C16 -148°; hydrogen bond N1-H···O13 1.97 Å | 4.2 |
| 5 | H21-N1-C2-N3 -9°; C9-C10-N11-C12 20°; C10-N11-C12-O13 11°; N11-C12-N14-C15 -180°; C12-N14-C15-C16 2° | 8.3 |